Calculated acidities (gas phase, 298.15 K, from a machine-learned potential, ±0.5 kcal/mol):

**C#Cc1ccc2ccc(C=O)nc2c1**

ion formed: atom; deprotonation enthalpy (kcal/mol)
[C-]#Cc1ccc2ccc(C=O)nc2c1: C; 362.1

**C=CCC(C)OC(=O)C[N+](=O)[O-]**

C=CCC(C)OC(=O)[CH-][N+](=O)[O-]: C; 336.1

**CC(O)=Cc1ccccc1**

CC([O-])=Cc1ccccc1: O; 342.9